Geometry of C=C(C)[C@H](C=O)CCl, C6H9ClO, computed (isolated molecules, Å, at the energy minimum)

Rotational constants (GHz): 1.872, 1.360, 0.975

17
C=C(C)[C@H](C=O)CCl C6H9ClO
H -1.773 -0.075 -0.323
C -0.398 1.402 -1.059
H -0.621 -2.063 -1.248
C -0.330 -1.035 -1.527
H 2.017 -0.404 -0.032
C 1.491 0.008 0.832
H 0.661 1.532 -1.256
H -0.944 1.576 -1.980
C -0.616 -0.904 1.787
Cl -0.887 2.668 0.098
H -0.097 -1.187 2.692
H 1.940 -0.397 1.736
H 1.651 1.087 0.827
H -1.677 -1.110 1.735
C -0.699 0.023 -0.505
O 0.256 -0.810 -2.557
C 0.026 -0.310 0.781